**Isomers of C15H21NO3, computed (isolated molecules, 298.15 K, machine-learned potential, ±0.3 kcal/mol)**

isomer	ΔH relative to the lowest isomer listed (kcal/mol)
CC[C@H]1CCOC[C@@H]1C(=O)N(CO)c1ccccc1	0.0
CC[C@H]1CCOC[C@H]1C(=O)N(CO)c1ccccc1	2.8